**Calculated geometry (isolated molecules, Å, at the energy minimum)**

O=C[C@@H]1CCC[C@H](S)C1, C7H12OS:

21
O=C[C@@H]1CCC[C@H](S)C1 C7H12OS
H -0.82 1.91 -0.23
H 1.49 -1.26 -1.61
C -1.09 -2.12 -1.12
H -2.19 -2.12 -1.24
H 1.19 0.63 1.66
C 1.04 -0.82 -0.72
S -1.38 2.08 2.02
H -0.73 -0.15 -1.75
H 1.33 2.22 0.93
C 1.60 0.57 -0.46
C -1.14 -0.12 0.35
C 0.95 1.21 0.76
H -0.96 1.20 2.94
H 1.43 1.20 -1.33
H 2.68 0.52 -0.31
C -0.57 1.26 0.61
H -0.96 -0.75 1.23
H -2.22 -0.06 0.22
H 1.28 -1.49 0.11
O -0.47 -3.15 -1.17
C -0.47 -0.77 -0.88

Rotational constants (GHz): 2.491, 0.798, 0.641

O=C[C@@H]1CCC[C@@H]([N+](=O)[O-])C1, C7H11NO3:

22
O=C[C@@H]1CCC[C@@H]([N+](=O)[O-])C1 C7H11NO3
H 0.19 -0.86 2.58
C -0.33 -0.05 -1.24
H 1.11 -1.77 0.46
H -0.46 -1.08 -1.58
O -0.76 2.49 -0.48
H -0.42 0.58 -2.13
C 2.13 -0.37 -1.59
O 1.92 -0.87 -2.67
C -1.28 -0.52 1.06
C 1.06 0.08 -0.64
C 0.10 -0.29 1.66
H 1.26 1.14 -0.41
H -2.41 0.02 -0.70
H 3.17 -0.23 -1.23
H 0.23 0.76 1.92
H -1.41 -1.58 0.83
C -1.44 0.24 -0.26
H 2.18 -0.54 1.11
H -2.07 -0.22 1.74
O -2.42 2.05 0.84
N -1.54 1.72 0.05
C 1.19 -0.70 0.67

Rotational constants (GHz): 1.912, 0.800, 0.670

O=C[C@@H]1CCC[C@@H](c2ccccc2)C1, C13H16O:

30
O=C[C@@H]1CCC[C@@H](c2ccccc2)C1 C13H16O
H 4.29 1.66 -2.61
C 2.56 0.32 -0.02
H -1.36 -2.32 1.30
H -2.28 -2.72 -0.14
H -3.22 -0.44 -0.23
H 2.03 1.62 -3.61
C -0.62 -1.38 -0.49
H 0.08 -2.18 -0.72
C 1.11 0.76 -1.88
C 2.19 1.25 -2.61
H -1.02 -1.02 -1.44
C 1.28 0.28 -0.58
C -1.77 -1.91 0.37
C -0.86 0.89 0.58
C 3.64 0.81 -0.75
H -1.22 1.34 -0.35
C 0.12 -0.24 0.22
H -0.33 1.66 1.14
H -2.55 -0.40 3.38
H 2.71 -0.04 0.99
C 3.46 1.28 -2.04
H 0.13 0.75 -2.33
C -2.76 -0.79 0.70
H -3.56 -1.17 1.34
H 4.62 0.83 -0.30
H -2.79 1.20 1.47
C -1.71 0.03 2.80
O -0.63 0.18 3.31
H 0.52 -0.64 1.16
C -2.06 0.39 1.37

Rotational constants (GHz): 1.454, 0.402, 0.358